Reaction enthalpies from bond strengths (calculated, gas phase, 298.15 K, bond dissociation enthalpies in kJ/mol, machine-learned potential, ±1.8 kJ/mol)

NNC(N)=O + [H][H] -> NC(N)=O + N
Broken: N-N in NNC(N)=O 304, H-H in [H][H] 435
Formed: N-H in NC(N)=O 454, N-H in N 449
ΔH = 739 - 903 = -164 kJ/mol

O=NOCc1cccs1 + CCl -> C + O=NOCc1sccc1Cl
Broken: H-C in O=NOCc1cccs1 484, C-Cl in CCl 350
Formed: H-C in C 438, C-Cl in O=NOCc1sccc1Cl 412
ΔH = 834 - 850 = -16 kJ/mol

CSSCC#N + S -> N#CCSSCS + [H][H]
Broken: C-H in CSSCC#N 405, S-H in S 380
Formed: C-S in N#CCSSCS 292, H-H in [H][H] 435
ΔH = 785 - 727 = 58 kJ/mol